Conformers of OC/C=C\C=C\CCl, calculated (gas phase, atoms numbered as in the SMILES, hydrogens last, ±0.4 kJ/mol):

conformer  shape                                                                     energy above the lowest (kJ/mol)
1          H9-O1-C2-C3 56°; O1-C2-C3-C4 -121°; C3-C4-C5-C6 -179°; C5-C6-C7-Cl8 118°  0.0
2          H9-O1-C2-C3 -54°; O1-C2-C3-C4 -35°; C3-C4-C5-C6 180°; C5-C6-C7-Cl8 116°   3.8
3          H9-O1-C2-C3 171°; O1-C2-C3-C4 134°; C3-C4-C5-C6 178°; C5-C6-C7-Cl8 117°   4.1
4          H9-O1-C2-C3 173°; O1-C2-C3-C4 133°; C3-C4-C5-C6 178°; C5-C6-C7-Cl8 -117°  4.6
5          H9-O1-C2-C3 -63°; O1-C2-C3-C4 139°; C3-C4-C5-C6 41°; C5-C6-C7-Cl8 116°    9.6